Conformers (calculated, isolated molecules, atoms numbered as in the SMILES, hydrogens last, ±0.1 kcal/mol)

**CC(=O)OB(O)[C@@H]1CCS[C@H]2CCCN[C@@H]21**

conformer	shape	relative energy (kcal/mol)
1	C1-C2-O4-B5 -175°; C2-O4-B5-O6 -9°; O4-B5-O6-H20 5°; O4-B5-C7-C8 47°; hydrogen bond O6-H···O3 1.87 Å	0.00
2	C1-C2-O4-B5 176°; C2-O4-B5-O6 7°; O4-B5-O6-H20 -6°; O4-B5-C7-C8 -137°; hydrogen bond O6-H···O3 1.86 Å	0.77
3	C1-C2-O4-B5 179°; C2-O4-B5-O6 8°; O4-B5-O6-H20 -7°; O4-B5-C7-C8 -116°; hydrogen bond O6-H···O3 1.84 Å	3.73
4	C1-C2-O4-B5 180°; C2-O4-B5-O6 -2°; O4-B5-O6-H20 2°; O4-B5-C7-C8 152°; hydrogen bond O6-H···O3 1.86 Å	4.32
5	C1-C2-O4-B5 161°; C2-O4-B5-O6 156°; O4-B5-O6-H20 -5°; O4-B5-C7-C8 -47°; hydrogen bond N15-H···O6 2.30 Å	8.68

**CC(=O)OB(O)[C@@H]1CCS[C@H]2CCCN[C@H]21**

conformer	shape	relative energy (kcal/mol)
1	C1-C2-O4-B5 -175°; C2-O4-B5-O6 -7°; O4-B5-O6-H20 4°; O4-B5-C7-C8 53°; hydrogen bond O6-H···O3 1.87 Å	0.00
2	C1-C2-O4-B5 -175°; C2-O4-B5-O6 -5°; O4-B5-O6-H20 3°; O4-B5-C7-C8 55°; hydrogen bond O6-H···O3 1.87 Å	3.47
3	C1-C2-O4-B5 177°; C2-O4-B5-O6 5°; O4-B5-O6-H20 -4°; O4-B5-C7-C8 -136°; hydrogen bond O6-H···O3 1.86 Å	3.90
4	C1-C2-O4-B5 -178°; C2-O4-B5-O6 -174°; O4-B5-O6-H20 5°; O4-B5-C7-C8 52°	4.08
5	C1-C2-O4-B5 148°; C2-O4-B5-O6 168°; O4-B5-O6-H20 177°; O4-B5-C7-C8 94°	5.48

**CC(=O)OB(O)N(CN)c1nnno1**

conformer	shape	relative energy (kcal/mol)
1	C1-C2-O4-B5 -180°; C2-O4-B5-O6 -1°; O4-B5-O6-H18 0°; O4-B5-N7-C8 -179°; B5-N7-C8-N9 102°; hydrogen bond O6-H···O3 1.87 Å	0.00
2	C1-C2-O4-B5 180°; C2-O4-B5-O6 -1°; O4-B5-O6-H18 1°; O4-B5-N7-C8 -173°; B5-N7-C8-N9 98°; hydrogen bond O6-H···O3 1.86 Å	1.65
3	C1-C2-O4-B5 180°; C2-O4-B5-O6 0°; O4-B5-O6-H18 0°; O4-B5-N7-C8 -178°; B5-N7-C8-N9 -97°; hydrogen bond O6-H···O3 1.86 Å	2.05
4	C1-C2-O4-B5 178°; C2-O4-B5-O6 3°; O4-B5-O6-H18 -1°; O4-B5-N7-C8 -176°; B5-N7-C8-N9 -96°; hydrogen bond O6-H···O3 1.86 Å	3.99
5	C1-C2-O4-B5 168°; C2-O4-B5-O6 126°; O4-B5-O6-H18 170°; O4-B5-N7-C8 162°; B5-N7-C8-N9 -96°	7.74

**CC(=O)OB(O)c1cc(Br)nnn1**

conformer	shape	relative energy (kcal/mol)
1	C1-C2-O4-B5 180°; C2-O4-B5-O6 0°; O4-B5-O6-H17 0°; O4-B5-C7-C8 178°; hydrogen bond O6-H···O3 1.87 Å	0.00
2	C1-C2-O4-B5 46°; C2-O4-B5-O6 3°; O4-B5-O6-H17 179°; O4-B5-C7-C8 -1°; hydrogen bond O6-H···N13 2.24 Å	3.20
3	C1-C2-O4-B5 141°; C2-O4-B5-O6 152°; O4-B5-O6-H17 -6°; O4-B5-C7-C8 161°	3.56
4	C1-C2-O4-B5 147°; C2-O4-B5-O6 156°; O4-B5-O6-H17 172°; O4-B5-C7-C8 146°	6.44

**CC(=O)OB(O)c1ccc(NO)cc1Sc1ccccc1CO**

conformer	shape	relative energy (kcal/mol)
1	C1-C2-O4-B5 179°; C2-O4-B5-O6 2°; O4-B5-O6-H27 0°; O4-B5-C7-C8 -168°; C9-C10-N11-O12 159°; hydrogen bond O6-H···O3 1.87 Å	0.00
2	C1-C2-O4-B5 174°; C2-O4-B5-O6 6°; O4-B5-O6-H27 -3°; O4-B5-C7-C8 -59°; C9-C10-N11-O12 159°; hydrogen bond O6-H···O3 1.86 Å	0.61
3	C1-C2-O4-B5 -180°; C2-O4-B5-O6 0°; O4-B5-O6-H27 1°; O4-B5-C7-C8 31°; C9-C10-N11-O12 -29°; hydrogen bond O6-H···O3 1.83 Å	3.67
4	C1-C2-O4-B5 -176°; C2-O4-B5-O6 -7°; O4-B5-O6-H27 2°; O4-B5-C7-C8 153°; C9-C10-N11-O12 -158°; hydrogen bond O6-H···O3 1.88 Å	3.74
5	C1-C2-O4-B5 156°; C2-O4-B5-O6 158°; O4-B5-O6-H27 171°; O4-B5-C7-C8 123°; C9-C10-N11-O12 -24°	6.86

**CC(=O)OB(O)c1cccc(C(C)(C)CBr)n1**

conformer	shape	relative energy (kcal/mol)
1	C1-C2-O4-B5 179°; C2-O4-B5-O6 1°; O4-B5-O6-H21 0°; O4-B5-C7-C8 179°; C10-C11-C12-C13 118°; hydrogen bond O6-H···O3 1.86 Å	0.00
2	C1-C2-O4-B5 48°; C2-O4-B5-O6 5°; O4-B5-O6-H21 179°; O4-B5-C7-C8 0°; C10-C11-C12-C13 123°; hydrogen bond O6-H···N17 2.20 Å	3.33
3	C1-C2-O4-B5 138°; C2-O4-B5-O6 154°; O4-B5-O6-H21 -6°; O4-B5-C7-C8 168°; C10-C11-C12-C13 62°	4.21
4	C1-C2-O4-B5 138°; C2-O4-B5-O6 156°; O4-B5-O6-H21 171°; O4-B5-C7-C8 159°; C10-C11-C12-C13 4°	5.51
5	C1-C2-O4-B5 143°; C2-O4-B5-O6 154°; O4-B5-O6-H21 172°; O4-B5-C7-C8 152°; C10-C11-C12-C13 -179°	7.32